Calculated conformers (gas phase, atoms numbered as in the SMILES, hydrogens last, ±0.1 kcal/mol)

**Cc1ccc([C@@H]2O[C@@H]2C=O)cc1**

{"conformer": "1", "shape": "C4-C5-C6-O7 175°; O7-C8-C9-O10 156°", "relative_energy_kcal_per_mol": 0.00}
{"conformer": "2", "shape": "C4-C5-C6-O7 173°; O7-C8-C9-O10 154°", "relative_energy_kcal_per_mol": 0.01}

**O=C(O)[C@@H]1N[C@@H]1Br**

{"conformer": "1", "shape": "O1-C2-O3-H8 1°; O1-C2-C4-N5 4°", "relative_energy_kcal_per_mol": 0.00}
{"conformer": "2", "shape": "O1-C2-O3-H8 179°; O1-C2-C4-N5 -179°; hydrogen bond O3-H···N5 2.05 Å", "relative_energy_kcal_per_mol": 1.62}
{"conformer": "3", "shape": "O1-C2-O3-H8 -4°; O1-C2-C4-N5 -176°", "relative_energy_kcal_per_mol": 1.71}
{"conformer": "4", "shape": "O1-C2-O3-H8 -2°; O1-C2-C4-N5 -176°", "relative_energy_kcal_per_mol": 3.71}
{"conformer": "5", "shape": "O1-C2-O3-H8 177°; O1-C2-C4-N5 1°", "relative_energy_kcal_per_mol": 5.03}